Calculated conformers (gas phase, atoms numbered as in the SMILES, hydrogens last, ±0.1 kcal/mol)

COC(=O)[C@@H]1C[C@@H]1c1ccc(C#N)cc1

conformer: shape | relative energy (kcal/mol)
1: C1-O2-C3-O4 0°; O2-C3-C5-C6 -168°; C6-C7-C8-C9 -166° | 0.00
2: C1-O2-C3-O4 0°; O2-C3-C5-C6 -167°; C6-C7-C8-C9 25° | 0.05
3: C1-O2-C3-O4 0°; O2-C3-C5-C6 -166°; C6-C7-C8-C9 -148° | 0.09
4: C1-O2-C3-O4 -5°; O2-C3-C5-C6 11°; C6-C7-C8-C9 42° | 0.75

COC(=O)[C@@H]1C[C@@H]1c1ccc(F)cc1

1: C1-O2-C3-O4 0°; O2-C3-C5-C6 -169°; C6-C7-C8-C9 -144° | 0.00
2: C1-O2-C3-O4 -5°; O2-C3-C5-C6 9°; C6-C7-C8-C9 -137° | 0.46
3: C1-O2-C3-O4 171°; O2-C3-C5-C6 167°; C6-C7-C8-C9 -12° | 7.18

COC(=O)[C@@H]1C[C@H]1c1ccc(F)cc1

1: C1-O2-C3-O4 0°; O2-C3-C5-C6 -149°; C6-C7-C8-C9 34° | 0.00
2: C1-O2-C3-O4 0°; O2-C3-C5-C6 -149°; C6-C7-C8-C9 138° | 0.54
3: C1-O2-C3-O4 -1°; O2-C3-C5-C6 -149°; C6-C7-C8-C9 -63° | 0.64
4: C1-O2-C3-O4 -1°; O2-C3-C5-C6 31°; C6-C7-C8-C9 127° | 1.76

COC(=O)[C@@H]1C[C@@H]1c1cccs1

1: C1-O2-C3-O4 2°; O2-C3-C5-C6 -173°; C6-C7-C8-C9 33° | 0.00
2: C1-O2-C3-O4 -6°; O2-C3-C5-C6 13°; C6-C7-C8-C9 38° | 0.74
3: C1-O2-C3-O4 172°; O2-C3-C5-C6 169°; C6-C7-C8-C9 -9° | 7.12

COC(=O)[C@@H]1C[C@H]1c1cccs1

1: C1-O2-C3-O4 0°; O2-C3-C5-C6 -152°; C6-C7-C8-C9 -29° | 0.00
2: C1-O2-C3-O4 0°; O2-C3-C5-C6 -149°; C6-C7-C8-C9 127° | 0.37
3: C1-O2-C3-O4 0°; O2-C3-C5-C6 -149°; C6-C7-C8-C9 145° | 0.46
4: C1-O2-C3-O4 0°; O2-C3-C5-C6 35°; C6-C7-C8-C9 -28° | 1.30

COC(=O)[C@@H]1C[C@@H]1c1ccncc1

1: C1-O2-C3-O4 0°; O2-C3-C5-C6 -172°; C6-C7-C8-C9 0° | 0.00
2: C1-O2-C3-O4 0°; O2-C3-C5-C6 -167°; C6-C7-C8-C9 35° | 0.25
3: C1-O2-C3-O4 -5°; O2-C3-C5-C6 12°; C6-C7-C8-C9 -139° | 0.73